Effects of one substituent (computed, gas phase, 298.15 K, from a machine-learned potential, ±2 kJ/mol):

**Bond dissociation enthalpy**

{"substituent": "dimethylamino", "molecule": "CN(C)c1ccc(C2CC2)[nH]1", "product": "CN(C)c1c[c]c(C2CC2)[nH]1 + [H]", "bond_dissociation_enthalpy_kj_per_mol": 497}
{"substituent": "cyclopropyl", "molecule": "c1cc(C2CC2)[nH]c1C1CC1", "product": "[c]1cc(C2CC2)[nH]c1C1CC1 + [H]", "bond_dissociation_enthalpy_kj_per_mol": 498}
{"substituent": "mercapto", "molecule": "Sc1ccc(C2CC2)[nH]1", "product": "Sc1c[c]c(C2CC2)[nH]1 + [H]", "bond_dissociation_enthalpy_kj_per_mol": 498}
{"substituent": "benzyl", "molecule": "c1ccc(Cc2ccc(C3CC3)[nH]2)cc1", "product": "[c]1cc(Cc2ccccc2)[nH]c1C1CC1 + [H]", "bond_dissociation_enthalpy_kj_per_mol": 498}
{"substituent": "ethyl", "molecule": "CCc1ccc(C2CC2)[nH]1", "product": "CCc1c[c]c(C2CC2)[nH]1 + [H]", "bond_dissociation_enthalpy_kj_per_mol": 498}
{"substituent": "allyl", "molecule": "C=CCc1ccc(C2CC2)[nH]1", "product": "C=CCc1c[c]c(C2CC2)[nH]1 + [H]", "bond_dissociation_enthalpy_kj_per_mol": 499}
{"substituent": "H", "molecule": "c1c[nH]c(C2CC2)c1", "product": "[c]1cc[nH]c1C1CC1 + [H]", "bond_dissociation_enthalpy_kj_per_mol": 499}
{"substituent": "bromo", "molecule": "Brc1ccc(C2CC2)[nH]1", "product": "Brc1c[c]c(C2CC2)[nH]1 + [H]", "bond_dissociation_enthalpy_kj_per_mol": 499}
{"substituent": "carboxy", "molecule": "O=C(O)c1ccc(C2CC2)[nH]1", "product": "O=C(O)c1c[c]c(C2CC2)[nH]1 + [H]", "bond_dissociation_enthalpy_kj_per_mol": 500}
{"substituent": "acetoxy", "molecule": "CC(=O)Oc1ccc(C2CC2)[nH]1", "product": "CC(=O)Oc1c[c]c(C2CC2)[nH]1 + [H]", "bond_dissociation_enthalpy_kj_per_mol": 500}
{"substituent": "acetamido", "molecule": "CC(=O)Nc1ccc(C2CC2)[nH]1", "product": "CC(=O)Nc1c[c]c(C2CC2)[nH]1 + [H]", "bond_dissociation_enthalpy_kj_per_mol": 500}
{"substituent": "nitro", "molecule": "O=[N+]([O-])c1ccc(C2CC2)[nH]1", "product": "O=[N+]([O-])c1c[c]c(C2CC2)[nH]1 + [H]", "bond_dissociation_enthalpy_kj_per_mol": 501}

{"substituent": "isopropyl", "molecule": "C=C(C)C(CC(C)C)OC(C)=O", "product": "C=C(C)C([O])CC(C)C + C[C]=O", "bond_dissociation_enthalpy_kj_per_mol": 418}
{"substituent": "H", "molecule": "C=C(C)C(C)OC(C)=O", "product": "C=C(C)C(C)[O] + C[C]=O", "bond_dissociation_enthalpy_kj_per_mol": 419}
{"substituent": "methoxycarbonyl", "molecule": "C=C(C)C(CC(=O)OC)OC(C)=O", "product": "C=C(C)C([O])CC(=O)OC + C[C]=O", "bond_dissociation_enthalpy_kj_per_mol": 420}
{"substituent": "dihydroxyboryl", "molecule": "C=C(C)C(CB(O)O)OC(C)=O", "product": "C=C(C)C([O])CB(O)O + C[C]=O", "bond_dissociation_enthalpy_kj_per_mol": 420}
{"substituent": "carboxy", "molecule": "C=C(C)C(CC(=O)O)OC(C)=O", "product": "C=C(C)C([O])CC(=O)O + C[C]=O", "bond_dissociation_enthalpy_kj_per_mol": 421}
{"substituent": "nitro", "molecule": "C=C(C)C(C[N+](=O)[O-])OC(C)=O", "product": "C=C(C)C([O])C[N+](=O)[O-] + C[C]=O", "bond_dissociation_enthalpy_kj_per_mol": 422}

**Proton affinity**

{"substituent": "H", "molecule": "O=CCBr", "product": "[OH+]=CCBr", "proton_affinity_kj_per_mol": 763}
{"substituent": "mercapto", "molecule": "O=C(S)CBr", "product": "[OH+]=C(S)CBr", "proton_affinity_kj_per_mol": 795}
{"substituent": "acetoxy", "molecule": "CC(=O)OC(=O)CBr", "product": "CC(=O)OC(=[OH+])CBr", "proton_affinity_kj_per_mol": 811}
{"substituent": "methoxy", "molecule": "COC(=O)CBr", "product": "COC(=[OH+])CBr", "proton_affinity_kj_per_mol": 815}
{"substituent": "allyl", "molecule": "C=CCC(=O)CBr", "product": "C=CCC(=[OH+])CBr", "proton_affinity_kj_per_mol": 821}
{"substituent": "phenoxy", "molecule": "O=C(CBr)Oc1ccccc1", "product": "[OH+]=C(CBr)Oc1ccccc1", "proton_affinity_kj_per_mol": 822}
{"substituent": "benzyl", "molecule": "O=C(CBr)Cc1ccccc1", "product": "[OH+]=C(CBr)Cc1ccccc1", "proton_affinity_kj_per_mol": 832}
{"substituent": "2-hydroxyethyl", "molecule": "O=C(CBr)CCO", "product": "OCCC(=[OH+])CBr", "proton_affinity_kj_per_mol": 846}